# Calculated conformers (isolated molecules, atoms numbered as in the SMILES, hydrogens last, ±0.4 kJ/mol)

## C1C[C@H]2CN[C@H]3SCN[C@@H]3[C@@H]2N1

conformer,shape,energy above the lowest (kJ/mol)
1,differs in other angles,0.00
2,differs in other angles,11.41
3,differs in other angles,15.43
4,differs in other angles,21.74

## COc1ccc(C=O)nn1

conformer,shape,energy above the lowest (kJ/mol)
1,C1-O2-C3-C4 179°; C5-C6-C7-O8 0°,0.00
2,C1-O2-C3-C4 0°; C5-C6-C7-O8 0°,21.59
3,C1-O2-C3-C4 -180°; C5-C6-C7-O8 180°,24.61

## O/N=C\c1cccc2ccnc(/C=C\OC(F)(F)F)c12

conformer,shape,energy above the lowest (kJ/mol)
1,H21-O1-N2-C3 175°; N2-C3-C4-C5 46°; N11-C12-C13-C14 -126°; C13-C14-O15-C16 176°; C14-O15-C16-F17 59°,0.00
2,H21-O1-N2-C3 -177°; N2-C3-C4-C5 -52°; N11-C12-C13-C14 -45°; C13-C14-O15-C16 175°; C14-O15-C16-F17 59°,4.08

## CC(C)NC(=S)NOC(F)(F)F

conformer,shape,energy above the lowest (kJ/mol)
1,C1-C2-N4-C5 -84°; C2-N4-C5-S6 -2°; N4-C5-N7-O8 27°; C5-N7-O8-C9 -127°; N7-O8-C9-F10 62°,0.00
2,C1-C2-N4-C5 150°; C2-N4-C5-S6 0°; N4-C5-N7-O8 26°; C5-N7-O8-C9 87°; N7-O8-C9-F10 59°,11.43
3,C1-C2-N4-C5 -154°; C2-N4-C5-S6 5°; N4-C5-N7-O8 28°; C5-N7-O8-C9 86°; N7-O8-C9-F10 59°,11.85
4,C1-C2-N4-C5 -64°; C2-N4-C5-S6 -2°; N4-C5-N7-O8 26°; C5-N7-O8-C9 -126°; N7-O8-C9-F10 -61°,13.76